# Deprotonation enthalpies, computed (isolated molecules, 298.15 K, machine-learned potential, ±0.02 eV)

## CC(=O)Nc1cscc1CN

ion formed: atom, deprotonation enthalpy (eV)
CC(=O)[N-]c1cscc1CN: N, 14.970
[CH2-]C(=O)Nc1cscc1CN: C, 16.079

## CC(=O)Nc1cscc1CO

CC(=O)[N-]c1cscc1CO: N, 14.820
[CH2-]C(=O)Nc1cscc1CO: C, 15.665

## CC(=O)Nc1cscc1F

CC(=O)[N-]c1cscc1F: N, 14.968
[CH2-]C(=O)Nc1cscc1F: C, 15.867

## CC(=O)Nc1cscc1N

CC(=O)[N-]c1cscc1N: N, 14.901
CC(=O)Nc1cscc1[NH-]: N, 15.388
[CH2-]C(=O)Nc1cscc1N: C, 15.777